Calculated isomers of C6H12FNOS (isolated molecules, 298.15 K, from a machine-learned potential, ±0.2 kcal/mol)

isomer,ΔH relative to the lowest isomer listed (kcal/mol)
CO/C(CCF)=N/CSC,0.0
CO/C(CCF)=N\CSC,4.0